Geometry (calculated, isolated molecules, Å, at the energy minimum)

CO[C@@H]1C=C[C@H](CCO)C=C1, C9H14O2:

25
CO[C@@H]1C=C[C@H](CCO)C=C1 C9H14O2
H -1.785 -0.482 2.854
O 1.617 1.043 0.174
C -0.301 1.438 -1.110
H 0.575 -0.072 1.429
H -0.346 -2.461 -0.996
H 1.667 1.115 -1.879
H -0.271 2.510 -1.247
H 1.736 -1.345 -1.482
H -2.377 1.387 -0.854
C 1.011 0.720 -1.096
H 3.362 1.079 1.189
C 0.857 -0.765 -1.236
H -3.110 -0.654 0.864
H 3.533 1.311 -0.565
C -1.305 -0.236 1.906
C 3.004 0.758 0.216
O 0.049 -0.624 2.021
C -2.059 -0.951 0.792
H 3.203 -0.309 0.097
H -1.384 0.846 1.771
C -1.567 -0.658 -0.643
H -2.340 -1.056 -1.310
C -1.458 0.814 -0.890
C -0.295 -1.379 -0.971
H -2.017 -2.029 0.964

Rotational constants (GHz): 1.587, 0.973, 0.807

CO[C@@H]1C=C[C@@H](CCO)C=C1, C9H14O2:

25
CO[C@@H]1C=C[C@@H](CCO)C=C1 C9H14O2
C -0.545 -0.690 1.262
H -2.399 1.026 1.891
H -2.147 2.337 3.062
C 0.362 -0.885 -2.235
C 0.636 1.384 0.549
H 1.121 0.196 2.245
C -0.423 -0.099 -1.167
O -0.490 1.261 2.689
H -1.410 -1.849 -0.252
C 1.694 -1.444 -1.761
H 2.290 -0.653 -1.295
H 0.549 -0.215 -3.079
C -1.710 1.806 2.223
H -0.251 -1.709 -2.604
C 0.336 1.113 -0.721
H -1.550 2.504 1.398
H 1.189 2.280 0.802
O 1.557 -2.550 -0.881
H 2.254 -1.820 -2.615
H -0.887 -1.348 2.052
C 0.228 0.517 1.702
H 0.664 1.790 -1.502
H -1.340 0.244 -1.664
C -0.841 -0.958 -0.012
H 1.114 -2.239 -0.088

Rotational constants (GHz): 2.283, 0.677, 0.638

CO[C@@H]1C=C[C@H](CF)C=C1, C8H11FO:

21
CO[C@@H]1C=C[C@H](CF)C=C1 C8H11FO
H -0.765 0.099 -2.254
C -1.072 0.610 1.065
C 1.237 -2.005 0.497
O -1.644 1.574 -1.077
C 0.704 1.353 -0.517
C -0.265 -0.347 1.521
H 0.910 -2.719 1.253
C 1.124 -0.576 1.008
H -0.610 -1.009 2.308
F 2.560 -2.293 0.192
H -0.768 2.595 0.379
C 1.515 0.400 -0.059
H -2.000 -0.477 -1.116
H 1.830 -0.495 1.842
H -2.070 0.721 1.471
C -1.716 0.346 -1.776
H 0.649 -2.138 -0.411
C -0.689 1.579 -0.013
H -2.479 0.472 -2.538
H 2.511 0.291 -0.471
H 1.037 2.021 -1.303

Rotational constants (GHz): 2.468, 0.815, 0.785

CO[C@@H]1C=C[C@H](CO)C=C1, C8H12O2:

22
CO[C@@H]1C=C[C@H](CO)C=C1 C8H12O2
H 2.502 -0.027 -1.921
H -1.351 2.373 2.310
C 0.451 -1.516 0.398
H -0.110 1.161 1.921
H 1.398 1.348 -0.287
H -0.721 2.251 0.658
H 2.961 -0.966 -0.496
H -2.013 0.905 -1.430
C -1.315 0.231 -0.948
O 2.179 0.834 -0.063
H 1.155 -2.172 0.898
C -0.995 1.683 1.552
O -2.061 0.791 1.289
H 0.994 -1.882 -1.623
H -2.660 -0.823 0.307
H -0.911 -1.563 1.995
C -0.686 -1.183 1.006
H 0.033 0.275 -2.549
C -0.184 -0.118 -1.561
C 0.849 -1.022 -0.958
C 2.202 -0.301 -0.904
C -1.718 -0.278 0.404

Rotational constants (GHz): 2.106, 1.051, 0.960

CO[C@@H]1C=C[C@@H](CO)C=C1, C8H12O2:

22
CO[C@@H]1C=C[C@@H](CO)C=C1 C8H12O2
C 1.233 -0.441 0.659
C 0.841 -1.144 -0.605
H 0.756 -2.215 -0.405
C -1.215 0.277 -0.555
H 0.803 0.911 2.197
C -1.979 0.527 1.791
H -2.143 0.598 -1.017
O -2.076 -0.861 2.030
H 1.329 0.723 -2.465
O 1.875 -1.086 -1.588
H -1.753 0.985 2.753
H -0.760 -1.057 -2.114
C 0.466 0.461 1.270
H -2.102 -1.304 1.178
C 2.190 0.227 -2.010
C -0.883 0.880 0.776
H 2.979 0.129 -2.750
H 2.547 0.842 -1.180
H 2.196 -0.713 1.073
H -0.906 1.973 0.683
C -0.462 -0.644 -1.158
H -2.933 0.931 1.437

Rotational constants (GHz): 2.942, 0.834, 0.804

CO[C@@H]1C=C[C@@H](Cc2ccccc2)C=C1, C14H16O:

31
CO[C@@H]1C=C[C@@H](Cc2ccccc2)C=C1 C14H16O
H -0.521 4.197 3.648
C -1.260 3.529 1.744
H 3.153 -2.056 -3.849
C -1.530 2.431 0.936
O 2.159 -2.851 -2.293
H -1.949 2.582 -0.052
C -0.476 2.057 3.474
C 0.882 -0.444 -0.064
H -0.068 1.904 4.463
C 1.176 -2.608 -1.282
H -0.535 -3.072 -2.587
C -1.276 1.133 1.383
C -0.747 0.961 2.660
H -1.467 4.527 1.383
C -1.537 -0.041 0.481
H -0.453 0.770 -1.166
C 2.385 -1.747 -3.147
H -2.516 0.070 0.009
H 1.482 -1.473 -3.699
H 1.266 0.299 0.625
C -0.478 -0.190 -0.635
C -0.730 3.344 3.017
C 1.612 -1.524 -0.343
H 2.590 -1.652 0.105
H -0.546 -0.041 3.020
C -0.170 -2.335 -1.881
H -1.559 -0.965 1.062
H 2.733 -0.873 -2.593
H -1.865 -1.122 -2.073
C -0.897 -1.253 -1.602
H 1.143 -3.558 -0.744

Rotational constants (GHz): 1.638, 0.270, 0.261